Calculated bonds broken and formed (isolated molecules, 298.15 K, bond dissociation enthalpies in kcal/mol, from a machine-learned potential, ±0.5 kcal/mol):

CSCC#CCO + hydrogen peroxide, OO → CSCC#CO + OCO: ΔH -50.2 kcal/mol
  broken: C-C in CSCC#CCO 119.5, O-O in hydrogen peroxide, OO 50.1
  formed: C-O in CSCC#CO 121.1, C-O in OCO 98.7

FCC#CCBr + hydrogen chloride, Cl → ClCC#CCBr + hydrogen fluoride, F: ΔH -5.6 kcal/mol
  broken: C-F in FCC#CCBr 96.7, Cl-H in hydrogen chloride, Cl 103.0
  formed: C-Cl in ClCC#CCBr 69.0, F-H in hydrogen fluoride, F 136.3

FCC#CCS + methane, C → CCF + C#CCS: ΔH 1.7 kcal/mol
  broken: C-C in FCC#CCS 123.2, C-H in methane, C 104.7
  formed: C-C in CCF 92.8, C-H in C#CCS 133.4

N#CCC#CCC(=O)O + hydrogen chloride, Cl → N#CCC#CCCl + formic acid, O=CO: ΔH 14.2 kcal/mol
  broken: C-C in N#CCC#CCC(=O)O 79.5, Cl-H in hydrogen chloride, Cl 103.0
  formed: C-Cl in N#CCC#CCCl 69.9, C-H in formic acid, O=CO 98.4